Calculated bond dissociation enthalpies (gas phase, 298.15 K, machine-learned potential, ±2 kJ/mol)

**CC(=O)Nc1cccc(CC[N+](=O)[O-])c1**

{"bond": "C-N", "radicals_formed": "[CH2]Cc1cccc(NC(C)=O)c1 + O=[N+][O-]", "bond_dissociation_enthalpy_kj_per_mol": 264}
{"bond": "C-C", "radicals_formed": "[CH2]c1cccc(NC(C)=O)c1 + [CH2][N+](=O)[O-]", "bond_dissociation_enthalpy_kj_per_mol": 333}
{"bond": "C-N", "radicals_formed": "acetyl radical (C[C]=O) + [NH]c1cccc(CC[N+](=O)[O-])c1", "bond_dissociation_enthalpy_kj_per_mol": 350}
{"bond": "C-C", "radicals_formed": "methyl radical ([CH3]) + O=[C]Nc1cccc(CC[N+](=O)[O-])c1", "bond_dissociation_enthalpy_kj_per_mol": 369}
{"bond": "C-H", "radicals_formed": "CC(=O)Nc1cccc([CH]C[N+](=O)[O-])c1 + hydrogen atom ([H])", "bond_dissociation_enthalpy_kj_per_mol": 375}
{"bond": "N-H", "radicals_formed": "CC(=O)[N]c1cccc(CC[N+](=O)[O-])c1 + hydrogen atom ([H])", "bond_dissociation_enthalpy_kj_per_mol": 406}
{"bond": "C-H", "radicals_formed": "CC(=O)Nc1cccc(C[CH][N+](=O)[O-])c1 + hydrogen atom ([H])", "bond_dissociation_enthalpy_kj_per_mol": 406}
{"bond": "C-H", "radicals_formed": "[CH2]C(=O)Nc1cccc(CC[N+](=O)[O-])c1 + hydrogen atom ([H])", "bond_dissociation_enthalpy_kj_per_mol": 410}
{"bond": "C-C", "radicals_formed": "CC(=O)Nc1c[c]ccc1 + [CH2]C[N+](=O)[O-]", "bond_dissociation_enthalpy_kj_per_mol": 439}
{"bond": "C-N", "radicals_formed": "CC([NH])=O + O=[N+]([O-])CCc1c[c]ccc1", "bond_dissociation_enthalpy_kj_per_mol": 462}
{"bond": "C-H", "radicals_formed": "CC(=O)Nc1[c]c(CC[N+](=O)[O-])ccc1 + hydrogen atom ([H])", "bond_dissociation_enthalpy_kj_per_mol": 472}
{"bond": "C-H", "radicals_formed": "CC(=O)Nc1c[c]cc(CC[N+](=O)[O-])c1 + hydrogen atom ([H])", "bond_dissociation_enthalpy_kj_per_mol": 472}
{"bond": "C-H", "radicals_formed": "CC(=O)Nc1[c]ccc(CC[N+](=O)[O-])c1 + hydrogen atom ([H])", "bond_dissociation_enthalpy_kj_per_mol": 474}
{"bond": "C-H", "radicals_formed": "CC(=O)Nc1cc[c]c(CC[N+](=O)[O-])c1 + hydrogen atom ([H])", "bond_dissociation_enthalpy_kj_per_mol": 475}

**CC(C)c1cncc(C(C)C)c1**

{"bond": "C-C", "radicals_formed": "methyl radical ([CH3]) + C[CH]c1cncc(C(C)C)c1", "bond_dissociation_enthalpy_kj_per_mol": 324}
{"bond": "C-H", "radicals_formed": "C[C](C)c1cncc(C(C)C)c1 + hydrogen atom ([H])", "bond_dissociation_enthalpy_kj_per_mol": 365}
{"bond": "C-C", "radicals_formed": "isopropyl radical (C[CH]C) + CC(C)c1c[c]cnc1", "bond_dissociation_enthalpy_kj_per_mol": 424}
{"bond": "C-H", "radicals_formed": "[CH2]C(C)c1cncc(C(C)C)c1 + hydrogen atom ([H])", "bond_dissociation_enthalpy_kj_per_mol": 425}
{"bond": "C-H", "radicals_formed": "CC(C)c1[c]ncc(C(C)C)c1 + hydrogen atom ([H])", "bond_dissociation_enthalpy_kj_per_mol": 445}
{"bond": "C-H", "radicals_formed": "CC(C)c1[c]c(C(C)C)cnc1 + hydrogen atom ([H])", "bond_dissociation_enthalpy_kj_per_mol": 463}